Vibrations (computed, gas phase, harmonic):

C=C/C=C(/C(=O)CC)c1ccccc1, C13H14O

Frequencies (harmonic, cm-1): 25, 45, 67, 74, 100, 118, 181, 213, 217, 237, 282, 328, 351, 394, 409, 464, 500, 604, 611, 635, 677, 686, 715, 741, 789, 811, 864, 906, 936, 939, 958, 974, 991, 1008, 1016, 1019, 1029, 1050, 1086, 1090, 1098, 1158, 1173, 1198, 1200, 1233, 1283, 1306, 1321, 1352, 1370, 1391, 1422, 1456, 1458, 1476, 1500, 1508, 1531, 1619, 1626, 1652, 1669, 1743, 3034, 3054, 3068, 3132, 3136, 3148, 3161, 3174, 3176, 3178, 3189, 3197, 3208, 3245
Zero-point energy: 610 kJ/mol
Entropy at 298.15 K (vibrations below 60 cm^-1 counted as 60): 492.2 J/(mol K)
Rotational constants (GHz): 0.718, 0.597, 0.365

C=C/C=C(\C(=O)CC)c1ccccc1, C13H14O

Frequencies (harmonic, cm-1): 26, 39, 60, 78, 99, 142, 160, 206, 217, 244, 292, 328, 330, 376, 412, 454, 511, 596, 620, 638, 662, 675, 710, 748, 776, 815, 860, 919, 932, 935, 942, 963, 990, 1006, 1011, 1017, 1024, 1051, 1072, 1095, 1102, 1146, 1173, 1202, 1210, 1277, 1287, 1306, 1325, 1348, 1360, 1394, 1421, 1454, 1464, 1482, 1501, 1508, 1531, 1619, 1630, 1649, 1676, 1744, 3027, 3054, 3085, 3129, 3140, 3141, 3146, 3168, 3180, 3190, 3198, 3198, 3209, 3245
Zero-point energy: 610 kJ/mol
Entropy at 298.15 K (vibrations below 60 cm^-1 counted as 60): 493.0 J/(mol K)
Rotational constants (GHz): 0.860, 0.503, 0.351

C[C@H](c1ncc(Cl)s1)[C@@H]1C[C@H](O[C@@H](O)c2ccccc2)N[C@@H]1S, C16H19ClN2O2S2

Frequencies (harmonic, cm-1): 16, 21, 26, 33, 44, 58, 82, 90, 117, 142, 154, 170, 210, 216, 227, 248, 259, 270, 284, 298, 325, 349, 369, 396, 408, 412, 427, 455, 485, 491, 543, 546, 579, 615, 626, 641, 657, 667, 671, 705, 716, 744, 764, 767, 792, 831, 863, 865, 868, 891, 934, 944, 967, 981, 995, 1011, 1018, 1025, 1036, 1047, 1060, 1063, 1070, 1080, 1085, 1108, 1119, 1137, 1159, 1174, 1184, 1195, 1207, 1209, 1224, 1248, 1258, 1280, 1304, 1307, 1318, 1339, 1344, 1358, 1360, 1375, 1392, 1402, 1409, 1414, 1450, 1459, 1488, 1490, 1495, 1504, 1509, 1534, 1548, 1636, 1656, 2698, 3038, 3047, 3049, 3060, 3065, 3098, 3109, 3119, 3121, 3124, 3176, 3186, 3196, 3208, 3217, 3238, 3582, 3836
Zero-point energy: 870 kJ/mol
Entropy at 298.15 K (vibrations below 60 cm^-1 counted as 60): 654.3 J/(mol K)
Rotational constants (GHz): 0.461, 0.093, 0.085

CC(=O)OCN(C)C(=O)CBr, C6H10BrNO3

Frequencies (harmonic, cm-1): 33, 48, 59, 69, 85, 98, 122, 141, 199, 236, 314, 373, 426, 477, 499, 559, 604, 644, 682, 772, 787, 849, 919, 972, 1001, 1040, 1073, 1082, 1114, 1158, 1206, 1247, 1260, 1318, 1354, 1405, 1430, 1440, 1470, 1480, 1483, 1488, 1494, 1519, 1532, 1739, 1807, 3060, 3066, 3118, 3122, 3133, 3143, 3176, 3182, 3184, 3204
Zero-point energy: 434 kJ/mol
Entropy at 298.15 K (vibrations below 60 cm^-1 counted as 60): 487.4 J/(mol K)
Rotational constants (GHz): 1.355, 0.396, 0.349

ONc1cccc2c1CCCCC2, C11H15NO

Frequencies (harmonic, cm-1): 64, 102, 120, 169, 218, 258, 274, 308, 327, 346, 387, 402, 459, 492, 518, 538, 586, 609, 690, 754, 776, 796, 804, 833, 849, 884, 900, 917, 959, 982, 985, 1010, 1043, 1064, 1094, 1109, 1118, 1161, 1183, 1201, 1220, 1233, 1272, 1287, 1296, 1313, 1338, 1367, 1372, 1379, 1384, 1393, 1401, 1470, 1486, 1487, 1489, 1499, 1504, 1517, 1532, 1638, 1652, 3011, 3017, 3019, 3025, 3027, 3063, 3067, 3074, 3081, 3099, 3174, 3195, 3235, 3517, 3830
Zero-point energy: 642 kJ/mol
Entropy at 298.15 K (vibrations below 60 cm^-1 counted as 60): 434.0 J/(mol K)
Rotational constants (GHz): 1.283, 0.637, 0.453

NC(=O)[C@H](NC(=O)c1ccccc1)[N+](=O)[O-], C9H9N3O4

Frequencies (harmonic, cm-1): 33, 39, 61, 66, 90, 93, 172, 174, 211, 280, 328, 335, 388, 408, 427, 452, 475, 512, 538, 563, 624, 643, 661, 671, 691, 702, 726, 811, 820, 860, 863, 899, 950, 973, 997, 1015, 1018, 1048, 1098, 1116, 1138, 1176, 1203, 1220, 1274, 1295, 1332, 1342, 1356, 1379, 1424, 1482, 1522, 1548, 1621, 1631, 1649, 1653, 1742, 1787, 3132, 3182, 3190, 3201, 3210, 3216, 3576, 3621, 3713
Zero-point energy: 488 kJ/mol
Entropy at 298.15 K (vibrations below 60 cm^-1 counted as 60): 505.7 J/(mol K)
Rotational constants (GHz): 1.192, 0.288, 0.249